# Addition of bromine to the C=C bond with BrBr by substituent, computed (isolated molecules, 298.15 K, machine-learned potential, ±0.03 eV)

| substituent | molecule | product | reaction enthalpy (eV) |
| --- | --- | --- | --- |
| cyclobutyl | N#Cc1ccc(C2=CC2C2CCC2)cc1 | N#Cc1ccc(C2(Br)C(Br)C2C2CCC2)cc1 | -1.936 |
| methyl | CC1C=C1c1ccc(C#N)cc1 | CC1C(Br)C1(Br)c1ccc(C#N)cc1 | -1.931 |
| H | N#Cc1ccc(C2=CC2)cc1 | N#Cc1ccc(C2(Br)CC2Br)cc1 | -1.857 |
| 4-methylphenyl | Cc1ccc(C2C=C2c2ccc(C#N)cc2)cc1 | Cc1ccc(C2C(Br)C2(Br)c2ccc(C#N)cc2)cc1 | -1.814 |
| fluoromethyl | N#Cc1ccc(C2=CC2CF)cc1 | N#Cc1ccc(C2(Br)C(Br)C2CF)cc1 | -1.780 |